## Enthalpies of isomers (calculated, isolated molecules, 298.15 K, from a machine-learned potential, ±0.013 eV)

### C14H23N5OS

isomer: ΔH relative to the lowest isomer listed (eV)
C/C=C(/O[C@@]12CSCC[C@]1(N)CCCCN2)c1cn[nH]n1: 0.186
C/C=C(/O[C@@]12CSCC[C@@]1(N)CCCCN2)c1cn[nH]n1: 0.030
C/C=C(\O[C@@]12CSCC[C@@]1(N)CCCCN2)c1cn[nH]n1: 0.000
C/C=C(\O[C@@]12CSCC[C@]1(N)CCCCN2)c1cn[nH]n1: 0.054

### C16H29N2O2P

CP(C)[C@@]1(C)C[C@@H]2[C@H](O)CCC[C@]23CC[C@]3(N)[C@H]1/C=N\O: 0.000
CP(C)[C@@]1(C)C[C@@H]2[C@@H](O)CCC[C@]23CC[C@]3(N)[C@@H]1/C=N/O: 0.055
CP(C)[C@@]1(C)C[C@@H]2[C@H](O)CCC[C@@]23CC[C@]3(N)[C@H]1/C=N\O: 0.788
CP(C)[C@@]1(C)C[C@@H]2[C@@H](O)CCC[C@@]23CC[C@@]3(N)[C@H]1/C=N/O: 0.212